Calculated enthalpies of isomers of C8H7N5O3 (gas phase, 298.15 K, from a machine-learned potential, ±3 kJ/mol)

isomer	ΔH relative to the lowest isomer listed (kJ/mol)
O=Cc1ncnc(CNc2cnno2)c1O	56
O=C(NNc1ccco1)Oc1ncncn1	0